## Reaction energies (calculated, gas phase, 298.15 K, machine-learned potential, ±0.03 eV)

reaction: reaction enthalpy (eV) | ΔG (eV) | log10 K
FC(F)(F)c1ncccn1 + ClCl ⇌ FC(F)(F)c1ncc(Cl)cn1 + Cl: -1.163 | -1.145 | 19.3
FC(F)(F)c1ncccn1 + C ⇌ Cc1ncccn1 + FC(F)F: -0.058 | -0.160 | 2.7
FC(F)(F)c1ncccn1 + O[N+](=O)[O-] ⇌ O=[N+]([O-])c1ccnc(C(F)(F)F)n1 + O: -1.058 | -0.997 | 16.9
FC(F)(F)c1ncccn1 + ClCl ⇌ FC(F)(F)c1nccc(Cl)n1 + Cl: -1.289 | -1.263 | 21.3
FC(F)(F)c1ncccn1 + O[N+](=O)[O-] ⇌ O=[N+]([O-])c1cnc(C(F)(F)F)nc1 + O: -1.039 | -0.986 | 16.7
FC(F)c1ccncn1 + O[N+](=O)[O-] ⇌ O=[N+]([O-])c1cncnc1C(F)F + O: -0.852 | -0.774 | 13.1
FC(F)c1ccncn1 + ClCl ⇌ FC(F)(Cl)c1ccncn1 + Cl: -1.205 | -1.161 | 19.6
FC(F)c1ccncn1 + ClCl ⇌ FC(F)c1ncncc1Cl + Cl: -1.085 | -1.056 | 17.8
FC(F)c1ccncn1 + ClCl ⇌ FC(F)c1ccnc(Cl)n1 + Cl: -1.262 | -1.236 | 20.9
FC(F)c1ccncn1 + O[N+](=O)[O-] ⇌ O=[N+]([O-])c1nccc(C(F)F)n1 + O: -0.995 | -0.936 | 15.8